**Effects of one substituent (calculated, isolated molecules, 298.15 K, ±0.02 eV)**

Addition of methanol to the carbonyl group with CO

| substituent | molecule | product | reaction enthalpy (eV) |
| --- | --- | --- | --- |
| hydroxy | COC(O)C(=O)CO | COC(O)C(O)(CO)OC | -0.540 |
| carbamoyl | COC(O)C(=O)CC(N)=O | COC(O)C(O)(CC(N)=O)OC | -0.527 |
| 2-thienyl | COC(O)C(=O)Cc1cccs1 | COC(O)C(O)(Cc1cccs1)OC | -0.444 |
| isopropyl | COC(O)C(=O)CC(C)C | COC(O)C(O)(CC(C)C)OC | -0.409 |
| tert-butyl | COC(O)C(=O)CC(C)(C)C | COC(O)C(O)(CC(C)(C)C)OC | -0.347 |
| H | COC(O)C(C)=O | COC(O)C(C)(O)OC | -0.322 |
| dihydroxyboryl | COC(O)C(=O)CB(O)O | COC(O)C(O)(CB(O)O)OC | -0.243 |

Bond dissociation enthalpy

| substituent | molecule | product | bond dissociation enthalpy (eV) |
| --- | --- | --- | --- |
| phenyl | CC(C)BCc1ccccc1 | [BH]C(C)C + [CH2]c1ccccc1 | 3.963 |
| cyclobutyl | CC(C)BCC1CCC1 | [BH]C(C)C + [CH2]C1CCC1 | 4.391 |
| carbamoyl | CC(C)BCC(N)=O | [BH]C(C)C + [CH2]C(N)=O | 4.403 |
| H | CBC(C)C | [CH3] + [BH]C(C)C | 4.528 |
| silyl | CC(C)BC[SiH3] | [BH]C(C)C + [CH2][SiH3] | 4.602 |
| trimethylsilyl | CC(C)BC[Si](C)(C)C | [BH]C(C)C + [CH2][Si](C)(C)C | 4.640 |

Deprotonation enthalpy

| substituent | molecule | product | deprotonation enthalpy (eV) |
| --- | --- | --- | --- |
| carboxymethyl | NC(=O)CCCCC(=O)O | NC(=O)[CH-]CCCC(=O)O | 15.186 |
| carboxy | NC(=O)CCCC(=O)O | NC(=O)[CH-]CCC(=O)O | 15.349 |
| carbamoyl | NC(=O)CCCC(N)=O | NC(=O)[CH-]CCC(N)=O | 15.602 |
| acetamido | CC(=O)NCCCC(N)=O | CC(=O)NCC[CH-]C(N)=O | 15.631 |
| hydroxy | NC(=O)CCCO | NC(=O)[CH-]CCO | 15.796 |
| formyl | NC(=O)CCCC=O | NC(=O)[CH-]CCC=O | 15.916 |
| aminomethyl | NCCCCC(N)=O | NCCC[CH-]C(N)=O | 15.963 |
| benzyl | NC(=O)CCCCc1ccccc1 | NC(=O)[CH-]CCCc1ccccc1 | 16.053 |
| ethynyl | C#CCCCC(N)=O | C#CCC[CH-]C(N)=O | 16.062 |
| phenyl | NC(=O)CCCc1ccccc1 | NC(=O)[CH-]CCc1ccccc1 | 16.086 |
| ethyl | CCCCCC(N)=O | CCCC[CH-]C(N)=O | 16.208 |
| dimethylamino | CN(C)CCCC(N)=O | CN(C)CC[CH-]C(N)=O | 16.281 |